Enthalpies of isomers (computed, isolated molecules, 298.15 K):

C12H14N6O2S (±0.3 kcal/mol):

| isomer | relative enthalpy (kcal/mol) |
| --- | --- |
| N#C[C@H]1[C@H]2CCN[C@@H]2[C@@H](/C=N/c2cnon2)S[C@H]1/C=N\O | 0.0 |
| N#C[C@H]1[C@H]2CCN[C@H]2[C@@H](/C=N/c2cnon2)S[C@H]1/C=N\O | 1.1 |
| N#C[C@H]1[C@H]2CCN[C@@H]2[C@@H](/C=N/c2cnon2)S[C@@H]1/C=N/O | 1.3 |
| N#C[C@H]1[C@H]2CCN[C@@H]2[C@@H](/C=N\c2cnon2)S[C@@H]1/C=N/O | 2.9 |

C8H13NO4 (±0.6 kcal/mol):

| isomer | relative enthalpy (kcal/mol) |
| --- | --- |
| COC(=O)N1CC[C@H](CO)CC1=O | 0.0 |
| C=C[C@H](CN)OC(=O)CCC(=O)O | 3.7 |
| CC(=O)O/C=C/N(C)CCC(=O)O | 13.1 |

C7H10N2O2 (±0.2 kcal/mol):

| isomer | relative enthalpy (kcal/mol) |
| --- | --- |
| CN(/C=C/CC(=O)O)CC#N | 0.0 |
| CN(/C=C\CC(=O)O)CC#N | 2.4 |